Enthalpies of homolysis, computed (gas phase, 298.15 K, some bonds left out, ±2 kJ/mol)

O=Cc1cc(F)cs1

bond	radicals formed	enthalpy of homolysis (kJ/mol)
C-F	O=Cc1c[c]cs1 + [F]	524.0
C-H	O=Cc1cc(F)[c]s1 + [H]	501.0
C-H	O=Cc1[c]c(F)cs1 + [H]	492.9
C-C	[CH]=O + Fc1c[c]sc1	435.1
C-H	O=[C]c1cc(F)cs1 + [H]	379.0

CC(C)(C)CC=Cc1cccc(C(=O)O)c1

bond	radicals formed	enthalpy of homolysis (kJ/mol)
C-C	[CH]=CCC(C)(C)C + O=C(O)c1c[c]ccc1	491.3
C-H	CC(C)(C)CC=Cc1cc[c]c(C(=O)O)c1 + [H]	477.6
C-H	CC(C)(C)CC=Cc1[c]c(C(=O)O)ccc1 + [H]	473.0
C-H	CC(C)(C)CC=Cc1[c]ccc(C(=O)O)c1 + [H]	472.6
C-H	CC(C)(C)CC=Cc1c[c]cc(C(=O)O)c1 + [H]	472.5
C-O	CC(C)(C)CC=Cc1cccc([C]=O)c1 + [OH]	458.3
O-H	CC(C)(C)CC=Cc1cccc(C([O])=O)c1 + [H]	457.2
C-H	CC(C)(C)C[C]=Cc1cccc(C(=O)O)c1 + [H]	448.4
C-C	CC(C)(C)CC=Cc1c[c]ccc1 + O=[C]O	447.1
C-H	CC(C)(C)CC=[C]c1cccc(C(=O)O)c1 + [H]	436.4
C-H	[CH2]C(C)(C)CC=Cc1cccc(C(=O)O)c1 + [H]	429.1
C-C	[CH2]C(C)(C)C + [CH]=Cc1cccc(C(=O)O)c1	426.0
C-C	[CH3] + C[C](C)CC=Cc1cccc(C(=O)O)c1	366.7
C-H	CC(C)(C)[CH]C=Cc1cccc(C(=O)O)c1 + [H]	353.4
C-C	C[C](C)C + [CH2]C=Cc1cccc(C(=O)O)c1	285.5

O=C1CCC(S)CC1O

bond	radicals formed	enthalpy of homolysis (kJ/mol)
O-H	[O]C1CC(S)CCC1=O + [H]	449.7
C-H	O=C1C[CH]C(S)CC1O + [H]	417.4
C-H	O=C1CCC(S)[CH]C1O + [H]	414.5
C-H	O=C1CC[C](S)CC1O + [H]	389.2
C-H	O=C1[CH]CC(S)CC1O + [H]	387.8
C-O	O=C1[CH]CC(S)CC1 + [OH]	375.1
S-H	O=C1CCC([S])CC1O + [H]	366.0
C-H	O=C1CCC(S)C[C]1O + [H]	328.0
C-S	O=C1CC[CH]CC1O + [SH]	309.2

CC(=O)Nc1ccc2cc(C(C)C)oc2c1

bond	radicals formed	enthalpy of homolysis (kJ/mol)
C-H	CC(=O)Nc1ccc2[c]c(C(C)C)oc2c1 + [H]	501.4
C-H	CC(=O)Nc1[c]c2oc(C(C)C)cc2cc1 + [H]	483.0
C-H	CC(=O)Nc1c[c]c2cc(C(C)C)oc2c1 + [H]	474.4
C-H	CC(=O)Nc1[c]cc2cc(C(C)C)oc2c1 + [H]	474.3
C-C	CC(=O)Nc1ccc2c[c]oc2c1 + C[CH]C	465.9
C-N	CC([NH])=O + CC(C)c1cc2cc[c]cc2o1	459.1
C-H	[CH2]C(C)c1cc2ccc(NC(C)=O)cc2o1 + [H]	428.2
C-H	[CH2]C(=O)Nc1ccc2cc(C(C)C)oc2c1 + [H]	410.0
N-H	CC(=O)[N]c1ccc2cc(C(C)C)oc2c1 + [H]	390.6
C-C	[CH3] + CC(C)c1cc2ccc(N[C]=O)cc2o1	367.0
C-H	C[C](C)c1cc2ccc(NC(C)=O)cc2o1 + [H]	343.3
C-N	C[C]=O + CC(C)c1cc2ccc([NH])cc2o1	338.2
C-C	C[CH]c1cc2ccc(NC(C)=O)cc2o1 + [CH3]	308.2

O=Cc1ccc2cc(Br)oc2c1

bond	radicals formed	enthalpy of homolysis (kJ/mol)
C-H	O=Cc1ccc2[c]c(Br)oc2c1 + [H]	508.6
C-H	O=Cc1[c]c2oc(Br)cc2cc1 + [H]	485.8
C-H	O=Cc1[c]cc2cc(Br)oc2c1 + [H]	476.8
C-H	O=Cc1c[c]c2cc(Br)oc2c1 + [H]	476.4
C-C	[CH]=O + Brc1cc2cc[c]cc2o1	417.8
C-H	O=[C]c1ccc2cc(Br)oc2c1 + [H]	380.8
C-Br	O=Cc1ccc2c[c]oc2c1 + [Br]	359.3

CN(C)c1cccc(C(=O)O)c1

bond	radicals formed	enthalpy of homolysis (kJ/mol)
C-H	CN(C)c1cc[c]c(C(=O)O)c1 + [H]	480.7
C-H	CN(C)c1[c]c(C(=O)O)ccc1 + [H]	470.9
C-H	CN(C)c1c[c]cc(C(=O)O)c1 + [H]	470.8
C-H	CN(C)c1[c]ccc(C(=O)O)c1 + [H]	465.7
C-O	CN(C)c1cccc([C]=O)c1 + [OH]	457.6
O-H	CN(C)c1cccc(C([O])=O)c1 + [H]	456.2
C-C	CN(C)c1c[c]ccc1 + O=[C]O	448.0
C-N	C[N]C + O=C(O)c1c[c]ccc1	399.1
C-H	[CH2]N(C)c1cccc(C(=O)O)c1 + [H]	377.3
C-N	[CH3] + C[N]c1cccc(C(=O)O)c1	296.6

CCN1CNCC(N)C1

bond	radicals formed	enthalpy of homolysis (kJ/mol)
C-H	[CH2]CN1CNCC(N)C1 + [H]	423.0
N-H	CCN1CNCC([NH])C1 + [H]	419.8
N-H	CCN1C[N]CC(N)C1 + [H]	410.1
C-H	CCN1CNC[C](N)C1 + [H]	389.4
C-H	CCN1[CH]NCC(N)C1 + [H]	387.6
C-H	C[CH]N1CNCC(N)C1 + [H]	386.4
C-H	CCN1[CH]C(N)CNC1 + [H]	386.3
C-N	CCN1C[CH]CNC1 + [NH2]	368.7
C-C	[CH3] + [CH2]N1CNCC(N)C1	348.3
C-N	[CH2]C + NC1C[N]CNC1	337.2

CCc1ncc(S(C)(=O)=O)cn1

bond	radicals formed	enthalpy of homolysis (kJ/mol)
C-H	CCc1n[c]c(S(C)(=O)=O)cn1 + [H]	449.0
C-H	[CH2]S(=O)(=O)c1cnc(CC)nc1 + [H]	436.7
C-C	[CH2]C + CS(=O)(=O)c1cn[c]nc1	431.0
C-H	[CH2]Cc1ncc(S(C)(=O)=O)cn1 + [H]	428.0
C-H	C[CH]c1ncc(S(C)(=O)=O)cn1 + [H]	368.0
C-S	CCc1nc[c]cn1 + C[S](=O)=O	344.5
C-C	[CH3] + [CH2]c1ncc(S(C)(=O)=O)cn1	336.8
C-S	CCc1ncc([S](=O)=O)cn1 + [CH3]	303.5